**Computed bonds broken and formed (gas phase, 298.15 K, bond dissociation enthalpies in kcal/mol, machine-learned potential, ±0.5 kcal/mol)**

NCc1cnnc(S)c1 + Cl -> NCc1cnnc(S)c1Cl + [H][H]: ΔH 15.6 kcal/mol
  broken: C-H in NCc1cnnc(S)c1 111.9, Cl-H in Cl 103.0
  formed: C-Cl in NCc1cnnc(S)c1Cl 95.2, H-H in [H][H] 104.1

COC(=O)CC(C)C + O -> CO + CCCC(=O)OC: ΔH 16.5 kcal/mol
  broken: C-C in COC(=O)CC(C)C 88.9, O-H in O 118.6
  formed: C-O in CO 91.8, C-H in CCCC(=O)OC 99.2